Calculated forces (eV/Å, ±0.009) and positions (Å), distorted molecules. Atoms in the order of the SMILES, hydrogens last

C/C(=C/C(C)C)C(C)(C)C

Energy above the relaxed shape: 2.224 eV

30
forces, positions
C -0.348 -1.994 0.071 -0.352 2.333 1.005
C 1.826 3.521 -0.498 -0.100 0.907 0.392
C -4.679 -3.528 2.400 -0.975 0.013 0.639
C 7.537 1.263 0.401 -1.153 -1.460 0.265
C -6.912 -3.714 -4.264 -2.292 -1.645 -0.456
C -0.753 -2.130 0.314 -1.047 -2.341 1.471
C -0.238 3.544 -0.227 1.105 0.695 -0.525
C 3.087 -1.052 0.279 1.882 2.050 -0.581
C 3.296 -3.957 -0.403 0.691 0.408 -1.934
C 0.801 -2.175 4.530 2.007 -0.294 0.009
H 0.161 0.357 0.076 -0.533 3.033 0.200
H 0.732 0.344 -0.323 -1.277 2.228 1.615
H -0.326 0.269 -0.223 0.498 2.608 1.639
H 1.304 0.285 -0.879 -1.866 0.228 1.333
H -1.367 0.080 1.044 -0.244 -1.702 -0.414
H 0.554 2.249 1.474 -2.470 -2.782 -0.874
H 0.575 0.749 0.033 -2.442 -1.152 -1.412
H 0.324 -0.175 -0.072 -3.215 -1.408 0.111
H 0.254 0.023 0.037 -1.887 -2.124 2.147
H -0.114 -0.184 -0.040 -0.108 -2.188 2.005
H 0.522 2.129 0.471 -1.193 -3.473 1.183
H -1.212 0.079 0.899 2.798 1.897 -1.262
H -0.856 -0.337 -1.236 2.342 2.349 0.420
H -0.766 0.638 -0.125 1.366 2.864 -1.025
H -2.165 2.999 -1.575 0.068 1.092 -2.305
H -2.063 0.468 1.587 1.634 0.239 -2.655
H 0.175 -0.170 -0.415 0.114 -0.517 -1.907
H 1.397 0.267 -1.237 2.913 -0.469 -0.480
H -0.525 -0.316 -1.908 2.315 -0.020 1.111
H -0.222 0.467 -0.190 1.594 -1.310 0.139

OCC[C@H](Br)CCc1ccco1

Energy above the relaxed shape: 0.246 eV

25
forces, positions
O -0.220 0.284 0.180 1.608 -2.514 -2.954
C -0.734 0.067 0.163 0.225 -2.782 -2.752
C 5.857 0.949 -0.770 -0.445 -1.609 -2.008
C -0.913 -0.085 -0.265 0.271 -1.330 -0.664
Br 0.022 -0.041 0.099 -0.119 -2.837 0.542
C 0.055 0.000 0.090 -0.225 -0.039 -0.044
C -0.030 0.006 0.027 0.435 0.311 1.289
C 0.020 0.010 -0.016 0.002 1.635 1.799
C -0.014 -0.005 0.037 -0.789 2.025 2.830
C 0.012 -0.007 -0.017 -0.848 3.457 2.782
C 0.010 -0.026 0.003 -0.089 3.825 1.723
O -0.013 0.002 0.000 0.438 2.730 1.108
H -0.084 0.005 0.023 2.026 -3.304 -3.299
H 0.051 -0.076 -0.050 -0.288 -2.903 -3.710
H 0.042 -0.045 -0.033 0.088 -3.694 -2.167
H -3.452 -0.458 0.408 -1.436 -1.734 -1.900
H -0.553 -0.575 0.397 -0.203 -0.704 -2.628
H -0.074 -0.052 -0.249 1.355 -1.338 -0.744
H -0.002 0.001 -0.010 -0.017 0.759 -0.761
H 0.005 0.007 0.007 -1.309 -0.087 0.082
H 0.007 0.010 -0.014 0.184 -0.441 2.036
H 0.014 0.001 -0.006 1.521 0.302 1.171
H 0.008 0.016 -0.011 -1.266 1.370 3.538
H -0.011 0.010 0.011 -1.378 4.116 3.445
H -0.006 0.001 -0.004 0.173 4.775 1.297

C=CC[C@H]1C=CCC[C@@H]1CC(C)=O

Energy above the relaxed shape: 0.433 eV

31
forces, positions
C -1.147 -1.334 -2.956 1.126 0.715 -3.540
C 0.631 0.642 2.246 1.232 1.149 -2.325
C -1.024 -0.950 -0.831 0.159 1.712 -1.445
C 1.622 0.647 0.058 0.030 1.014 -0.069
C -0.802 0.257 0.145 -0.984 1.685 0.774
C -0.342 0.602 0.541 -2.169 1.145 1.099
C -0.588 0.839 0.029 -2.571 -0.245 0.668
C -1.073 -1.335 0.652 -1.684 -0.732 -0.487
C 1.291 -0.989 -1.012 -0.230 -0.469 -0.171
C -1.559 -0.305 -1.143 0.275 -1.210 1.081
C 0.870 0.737 -0.409 1.742 -1.294 1.216
C 2.371 -1.224 0.001 2.209 -1.758 2.555
O -0.267 -0.319 0.493 2.505 -0.965 0.321
H -0.469 0.543 0.722 1.938 0.265 -4.148
H 0.691 0.121 0.189 0.125 0.683 -4.017
H 0.588 0.018 0.293 2.196 1.100 -1.861
H 0.114 0.621 0.312 0.326 2.765 -1.323
H 0.234 0.115 0.225 -0.802 1.615 -1.984
H -0.690 -0.274 -0.281 1.030 1.179 0.416
H -0.015 0.165 0.109 -0.758 2.694 1.084
H 0.774 -0.724 -0.644 -2.887 1.745 1.721
H 0.081 -0.135 -0.300 -2.537 -0.890 1.557
H 0.447 -0.246 0.014 -3.636 -0.192 0.374
H 0.282 0.880 -0.175 -1.868 -1.836 -0.583
H 0.343 -0.078 0.325 -2.021 -0.261 -1.425
H -0.414 0.335 0.378 0.394 -0.873 -1.001
H 0.097 0.167 -0.079 -0.105 -2.247 1.083
H -0.077 0.345 0.875 -0.171 -0.770 1.947
H -0.302 0.163 0.117 2.101 -0.988 3.307
H -1.756 0.349 0.018 3.334 -2.009 2.506
H 0.091 0.368 0.086 1.665 -2.665 2.853

C=C[C@H](CC(C)=O)[S@](C)=O

Energy above the relaxed shape: 1.356 eV

22
forces, positions
C -0.867 -1.054 1.632 0.747 2.285 -2.267
C -0.487 -0.675 1.031 -0.011 1.923 -1.242
C -2.775 1.238 -0.308 0.225 0.619 -0.467
C 2.114 -0.644 4.122 -1.081 -0.232 -0.501
C 0.412 0.775 -1.339 -0.755 -1.643 0.161
C 5.011 -4.213 0.047 -1.924 -2.257 0.894
O -1.656 0.529 0.702 0.336 -2.170 -0.062
S -1.055 2.854 -1.391 0.647 0.998 1.296
C 1.694 -1.914 -4.100 2.200 0.297 1.304
O -1.017 -1.412 1.193 -0.241 0.228 2.147
H 1.330 -0.604 -0.697 1.524 1.646 -2.533
H -0.189 1.903 -1.411 0.498 3.132 -2.785
H 0.912 -0.533 -0.173 -0.905 2.521 -0.938
H 1.528 -0.682 -0.988 0.977 0.000 -0.831
H -0.226 0.142 -0.045 -1.843 0.234 0.113
H -0.623 -0.104 -2.594 -1.464 -0.478 -1.419
H -0.778 2.262 -0.296 -1.599 -3.367 1.154
H -3.002 0.008 -2.335 -2.758 -2.307 0.343
H -0.434 1.607 2.687 -2.108 -1.729 1.737
H 0.537 1.257 0.919 2.053 -0.788 0.964
H 0.905 -0.038 1.566 2.601 0.436 2.253
H -1.335 -0.703 1.777 2.870 0.793 0.468

CC/N=C/C=C/CN

Energy above the relaxed shape: 6.602 eV

20
forces, positions
C 2.360 1.391 0.627 -1.392 1.979 2.852
C 8.579 11.477 -1.411 -0.394 0.889 2.649
N -6.714 -7.160 1.364 0.357 1.031 1.271
C 7.426 9.332 -4.065 -0.243 -0.184 0.700
C -1.872 0.256 4.402 0.344 -0.207 -0.705
C -4.223 -10.806 -4.366 0.396 -1.315 -1.284
C -5.270 4.968 2.042 0.629 -1.778 -2.809
N 3.635 -1.281 -2.743 1.149 -0.699 -3.497
H 0.299 0.019 0.579 -0.955 2.926 2.513
H -0.808 0.042 -0.859 -1.598 2.040 3.936
H -2.924 -0.640 -0.886 -2.098 1.895 2.113
H -2.616 -1.498 -1.028 0.603 1.331 3.331
H -2.346 -8.299 2.961 -0.685 0.145 3.116
H -1.833 -2.589 1.902 -0.589 -1.056 1.053
H 1.438 3.409 -0.580 0.995 0.444 -1.115
H 2.031 2.614 0.100 -0.354 -2.284 -0.934
H 1.888 -3.137 -0.296 1.189 -2.596 -2.933
H 0.911 -1.195 1.649 -0.388 -1.817 -3.350
H 2.729 0.315 0.136 2.016 -0.583 -3.076
H -2.693 2.780 0.473 0.843 0.190 -3.396

OC/C=C\[C@H](O)[SiH3]

Energy above the relaxed shape: 0.150 eV

17
forces, positions
O 0.261 0.427 -0.692 -1.838 0.777 0.351
C 0.293 -0.494 1.818 -1.323 1.414 -0.871
C 1.957 -0.756 0.453 0.155 1.337 -0.988
C -1.590 0.041 -0.116 1.007 0.296 -0.727
C 0.595 0.560 -0.143 0.633 -1.117 -0.294
O 0.124 -0.443 -0.307 -0.686 -1.517 -0.593
Si -0.493 -0.511 -0.616 1.008 -1.334 1.571
H -0.033 -0.030 -0.175 -1.363 1.154 1.100
H -0.234 0.382 -0.071 -1.630 2.444 -0.886
H -0.857 -0.577 -0.956 -1.762 0.879 -1.661
H 0.014 0.120 -0.095 0.643 2.259 -1.270
H 0.020 0.280 -0.065 2.076 0.435 -0.815
H -0.189 0.251 0.265 1.288 -1.807 -0.857
H -0.279 0.361 0.305 -1.289 -0.925 -0.143
H -0.172 0.166 0.165 0.026 -0.554 2.322
H -0.098 -0.118 0.099 0.893 -2.760 1.901
H 0.681 0.341 0.132 2.343 -0.918 1.913